Geometry, computed (gas phase, Å, at the energy minimum)

26
C11H9ClO5
O 1.500 -3.586 -2.495
C 1.569 -1.236 -2.848
C -0.856 0.082 1.449
H -0.685 -2.065 1.354
C -0.181 -1.172 0.981
C -2.094 2.428 2.273
C -2.193 0.078 1.835
C -2.821 1.247 2.250
O -0.681 -0.579 -1.314
H -3.857 1.245 2.551
C -0.135 -1.282 -0.518
H 3.283 1.372 -2.290
H 0.658 -0.782 -3.234
H -0.213 3.389 1.920
Cl -2.863 3.891 2.792
C 1.220 -2.498 -2.096
C -0.759 2.458 1.892
C -0.148 1.282 1.481
O 2.867 0.708 -2.855
H 0.890 1.295 1.175
H 2.191 -1.528 -3.690
O 0.607 -2.389 -0.870
H 0.851 -1.226 1.327
H -2.756 -0.846 1.814
C 2.280 -0.181 -2.041
O 2.328 -0.104 -0.841
SMILES: O=C(O)CC(=O)OC(=O)Cc1ccc(Cl)cc1

25
C10H8ClF3O3
H -0.069 0.002 2.787
C -0.199 -0.058 1.706
H 2.019 -1.762 -2.944
F -1.774 1.685 3.256
C 0.344 1.290 -1.275
C 1.006 0.356 -0.479
O -1.438 -1.795 0.616
H -0.234 1.856 -3.270
C 1.045 0.502 1.018
C 0.883 0.030 -3.238
O 0.446 -2.347 1.704
C 1.550 -0.913 -2.470
F -2.680 -0.203 2.805
F -3.268 1.561 1.709
C 0.278 1.134 -2.653
C -0.362 -1.527 1.356
H 1.129 1.550 1.305
Cl 0.809 -0.170 -4.956
H 2.124 -1.475 -0.486
O -1.323 0.726 1.302
H -0.132 2.145 -0.814
H -1.418 -2.744 0.435
C -2.246 0.933 2.253
C 1.607 -0.742 -1.092
H 1.902 -0.033 1.424
SMILES: O=C(O)[C@@H](Cc1ccc(Cl)cc1)OC(F)(F)F

13
C4H3N3O2S
O 0.873 -3.196 -0.272
C 0.156 -1.041 0.155
S -0.251 3.189 -0.901
N -0.630 1.108 0.720
O -0.208 -2.809 1.572
C 0.550 0.615 -1.299
C -0.110 1.508 -0.437
N 0.680 -0.665 -0.996
H -0.910 -0.535 1.958
C -0.497 -0.185 1.025
H 0.970 0.951 -2.238
N 0.291 -2.470 0.505
H -0.914 3.530 0.209
SMILES: O=[N+]([O-])c1cnc(S)cn1

18
C5H7N3O2S
H -3.255 -2.112 0.141
H 2.829 2.899 1.053
H 2.850 3.038 -0.730
N -0.544 -0.136 0.014
C -1.514 -1.025 -0.362
C -2.633 -1.342 0.588
H -3.246 -0.448 0.708
H -1.657 -2.627 1.833
C 1.538 0.812 -0.992
N -2.193 -1.772 1.908
S -0.081 -1.022 -2.298
H 3.752 1.733 0.062
H -1.572 -1.075 2.299
C 0.318 -0.035 -0.963
O 2.287 0.812 -1.937
O 1.686 1.535 0.110
N -1.428 -1.591 -1.550
C 2.864 2.356 0.116
SMILES: COC(=O)c1nc(CN)ns1

22
C8H10BNO2
H 1.394 1.299 0.774
H -1.383 1.148 -4.522
H 1.191 1.676 3.186
C -0.919 -1.070 1.495
C 0.060 -0.578 -0.734
H -0.559 -1.398 -1.076
H -1.508 -1.843 1.020
N 1.358 -0.514 -1.407
C -0.280 0.139 3.478
H -0.369 0.312 4.541
H 2.052 -0.160 -0.757
C 0.598 0.905 2.716
C -0.046 -0.306 0.723
O -1.106 1.340 -3.624
C 0.340 0.529 -1.704
H -1.722 -1.449 3.446
H 0.475 1.499 -1.242
C 0.712 0.685 1.350
C -1.039 -0.848 2.863
B -0.229 0.413 -3.156
H 0.829 -1.136 -3.447
O 0.150 -0.642 -3.924
SMILES: OB(O)[C@@H]1N[C@H]1c1ccccc1

15
C4H7F2NS
C 1.580 -0.462 -0.744
H -0.568 1.867 2.090
H 2.185 -1.221 -0.266
H -0.266 -1.536 -0.193
H -0.362 0.801 -2.218
H -1.477 0.349 1.860
C -0.746 -0.126 -1.793
N 0.746 0.387 0.115
C 0.117 -0.660 -0.703
F -1.997 0.109 -1.318
F -0.867 -1.047 -2.785
S 0.895 0.000 1.794
H 2.038 0.053 -1.575
C -0.609 0.808 2.328
H -0.668 0.676 3.407
SMILES: CS[N@@]1C[C@@H]1C(F)F